## Enthalpies of isomers, calculated (isolated molecules, 298.15 K, ±1 kJ/mol)

### C14H26OS

isomer,ΔH relative to the lowest isomer listed (kJ/mol)
CCO[C@@H]1CC[C@@H](SC)C[C@H]2CCCC[C@H]21,8
CCO[C@@H]1CC[C@@H](SC)C[C@@H]2CCCC[C@@H]21,10
CCO[C@@H]1CC[C@H](SC)C[C@@H]2CCCC[C@@H]21,10
CCO[C@@H]1CC[C@H](SC)C[C@@H]2CCCC[C@H]21,0

### C11H21N3O3S2Si

isomer,ΔH relative to the lowest isomer listed (kJ/mol)
C[Si](C)(C)n1cnc(S(=O)(=O)N[C@@H]2C[C@]2(S)CCO)c1,0
C[Si](C)(C)n1cnc(S(=O)(=O)N[C@@H]2C[C@@]2(S)CCO)c1,0

### C10H11NOS

isomer,ΔH relative to the lowest isomer listed (kJ/mol)
NC(=O)C/C=C/c1cccc(S)c1,0
NC(=O)C/C=C\c1cccc(S)c1,4

### C5H8BNO3

isomer,ΔH relative to the lowest isomer listed (kJ/mol)
N#CCCO/C=C/B(O)O,0
N#CCCO/C=C\B(O)O,4